Enthalpies of homolysis of Sc1c[nH]c(Cc2ccccc2)n1 (computed, isolated molecules, 298.15 K, ±2 kJ/mol)

| bond | radicals formed | enthalpy of homolysis (kJ/mol) |
| --- | --- | --- |
| C-S | [SH] (sulfanyl radical) + [c]1c[nH]c(Cc2ccccc2)n1 | 386.8 |
| C-C | Sc1c[nH][c]n1 + [CH2]c1ccccc1 (benzyl radical) | 410.8 |
| C-C | [CH2]c1nc(S)c[nH]1 + [c]1ccccc1 (phenyl radical) | 380.9 |
| S-H | [S]c1c[nH]c(Cc2ccccc2)n1 + [H] (hydrogen atom) | 323.3 |
| C-H | Sc1[c][nH]c(Cc2ccccc2)n1 + [H] (hydrogen atom) | 507.0 |
| N-H | SC1=C[N]C(Cc2ccccc2)=N1 + [H] (hydrogen atom) | 366.2 |
| C-H | Sc1c[nH]c([CH]c2ccccc2)n1 + [H] (hydrogen atom) | 345.0 |
| C-H | Sc1c[nH]c(Cc2[c]cccc2)n1 + [H] (hydrogen atom) | 471.5 |
| C-H | Sc1c[nH]c(Cc2c[c]ccc2)n1 + [H] (hydrogen atom) | 471.8 |
| C-H | Sc1c[nH]c(Cc2cc[c]cc2)n1 + [H] (hydrogen atom) | 472.9 |